# Calculated conformers of C=Cc1ccc2c(c1SC)NCCC2 (gas phase, atoms numbered as in the SMILES, hydrogens last, from a machine-learned potential, ±0.4 kJ/mol)

conformer	shape	energy above the lowest (kJ/mol)
1	C1-C2-C3-C4 -31°; C7-C8-S9-C10 88°	0.00
2	C1-C2-C3-C4 -29°; C7-C8-S9-C10 93°	3.12
3	C1-C2-C3-C4 27°; C7-C8-S9-C10 77°	3.95
4	C1-C2-C3-C4 -148°; C7-C8-S9-C10 80°	12.43